## Conformers, computed (gas phase, atoms numbered as in the SMILES, hydrogens last, ±0.4 kJ/mol)

### C[Si](C)(C)/C=N\C(=O)C[Si](C)(C)C

conformer: shape, energy above the lowest (kJ/mol)
1: C1-Si2-C5-N6 -155°; C5-N6-C7-O8 -60°; N6-C7-C9-Si10 90°; C7-C9-Si10-C11 176°, 0.0
2: C1-Si2-C5-N6 -38°; C5-N6-C7-O8 -62°; N6-C7-C9-Si10 84°; C7-C9-Si10-C11 -72°, 0.0
3: C1-Si2-C5-N6 36°; C5-N6-C7-O8 61°; N6-C7-C9-Si10 -78°; C7-C9-Si10-C11 82°, 0.3
4: C1-Si2-C5-N6 161°; C5-N6-C7-O8 32°; N6-C7-C9-Si10 87°; C7-C9-Si10-C11 -171°, 5.1

### C[Si](C)(C)/C=N/C(=O)Cc1ccccc1

1: C1-Si2-C5-N6 128°; C5-N6-C7-O8 73°; N6-C7-C9-C10 60°; C7-C9-C10-C11 -103°, 0.0
2: C1-Si2-C5-N6 -9°; C5-N6-C7-O8 -81°; N6-C7-C9-C10 -71°; C7-C9-C10-C11 101°, 0.0
3: C1-Si2-C5-N6 -99°; C5-N6-C7-O8 82°; N6-C7-C9-C10 71°; C7-C9-C10-C11 76°, 0.3
4: C1-Si2-C5-N6 118°; C5-N6-C7-O8 67°; N6-C7-C9-C10 51°; C7-C9-C10-C11 81°, 0.3

### C[Si](C)(C)/C=N\C(=O)Cc1ccccc1

1: C1-Si2-C5-N6 -90°; C5-N6-C7-O8 57°; N6-C7-C9-C10 80°; C7-C9-C10-C11 -78°, 0.0
2: C1-Si2-C5-N6 114°; C5-N6-C7-O8 73°; N6-C7-C9-C10 62°; C7-C9-C10-C11 95°, 0.9
3: C1-Si2-C5-N6 85°; C5-N6-C7-O8 -65°; N6-C7-C9-C10 -167°; C7-C9-C10-C11 111°, 4.5
4: C1-Si2-C5-N6 156°; C5-N6-C7-O8 62°; N6-C7-C9-C10 153°; C7-C9-C10-C11 -113°, 4.6

### C[Si](C)(C)/C=N/C(=O)Cc1ccco1

1: C1-Si2-C5-N6 132°; C5-N6-C7-O8 70°; N6-C7-C9-C10 43°; C7-C9-C10-C11 -115°, 0.0
2: C1-Si2-C5-N6 160°; C5-N6-C7-O8 71°; N6-C7-C9-C10 44°; C7-C9-C10-C11 -116°, 1.1
3: C1-Si2-C5-N6 144°; C5-N6-C7-O8 82°; N6-C7-C9-C10 60°; C7-C9-C10-C11 81°, 2.8
4: C1-Si2-C5-N6 -112°; C5-N6-C7-O8 84°; N6-C7-C9-C10 64°; C7-C9-C10-C11 82°, 2.8

### C[Si](C)(C)CC(=O)/N=C/C(N)=O

1: C1-Si2-C5-C6 -60°; Si2-C5-C6-O7 85°; C5-C6-N8-C9 -128°; N8-C9-C10-N11 1°; C9-C10-N11-H25 179°, 0.0
2: C1-Si2-C5-C6 -63°; Si2-C5-C6-O7 86°; C5-C6-N8-C9 127°; N8-C9-C10-N11 0°; C9-C10-N11-H25 -177°, 2.2
3: C1-Si2-C5-C6 -162°; Si2-C5-C6-O7 98°; C5-C6-N8-C9 129°; N8-C9-C10-N11 -1°; C9-C10-N11-H25 -178°, 2.9

### C[Si](C)(C)CC(=O)/N=C\C(N)=O

1: C1-Si2-C5-C6 -177°; Si2-C5-C6-O7 83°; C5-C6-N8-C9 -111°; N8-C9-C10-N11 -32°; C9-C10-N11-H25 -178°; hydrogen bond N11-H···O7 2.04 Å, 0.0
2: C1-Si2-C5-C6 -56°; Si2-C5-C6-O7 93°; C5-C6-N8-C9 116°; N8-C9-C10-N11 38°; C9-C10-N11-H25 0°; hydrogen bond N11-H···O7 1.98 Å, 0.7